# Bond strengths, computed (isolated molecules, 298.15 K, some bonds left out, ±0.5 kcal/mol)

## COS(=O)(=O)OCCCO

bond,radicals formed,bond dissociation enthalpy (kcal/mol)
C-O,methyl radical ([CH3]) + [O]S(=O)(=O)OCCCO,88.0
O-S,methoxy radical (C[O]) + O=[S](=O)OCCCO,84.3
O-S,CO[S](=O)=O + [O]CCCO,86.1
C-O,COS([O])(=O)=O + [CH2]CCO,91.8
C-C,[CH2]OS(=O)(=O)OC + [CH2]CO,93.7
C-C,[CH2]COS(=O)(=O)OC + [CH2]O,89.7
C-O,[CH2]CCOS(=O)(=O)OC + hydroxyl radical ([OH]),95.8
C-H,[CH2]OS(=O)(=O)OCCCO + hydrogen atom ([H]),102.0
C-H,COS(=O)(=O)O[CH]CCO + hydrogen atom ([H]),100.3
C-H,COS(=O)(=O)OC[CH]CO + hydrogen atom ([H]),100.8
C-H,COS(=O)(=O)OCC[CH]O + hydrogen atom ([H]),96.6
O-H,COS(=O)(=O)OCCC[O] + hydrogen atom ([H]),107.2

## COOCOc1ccccc1

bond,radicals formed,bond dissociation enthalpy (kcal/mol)
C-O,methyl radical ([CH3]) + [O]OCOc1ccccc1,70.9
O-O,methoxy radical (C[O]) + [O]COc1ccccc1,38.4
C-O,CO[O] + [CH2]Oc1ccccc1,72.0
C-O,COOC[O] + phenyl radical ([c]1ccccc1),100.7
C-H,COOCOc1[c]cccc1 + hydrogen atom ([H]),114.3
C-H,COOCOc1c[c]ccc1 + hydrogen atom ([H]),112.5
C-H,COOCOc1cc[c]cc1 + hydrogen atom ([H]),113.7

## C#CCNC(=O)c1cccc(-c2ccccc2)c1

bond,radicals formed,bond dissociation enthalpy (kcal/mol)
C-C,[C]#C + [CH2]NC(=O)c1cccc(-c2ccccc2)c1,115.9
C-N,C#C[CH2] + [NH]C(=O)c1cccc(-c2ccccc2)c1,81.2
C-N,C#CC[NH] + O=[C]c1cccc(-c2ccccc2)c1,96.3
C-C,C#CCN[C]=O + [c]1cccc(-c2ccccc2)c1,101.7
C-C,C#CCNC(=O)c1c[c]ccc1 + phenyl radical ([c]1ccccc1),118.3
C-H,[C]#CCNC(=O)c1cccc(-c2ccccc2)c1 + hydrogen atom ([H]),133.6
C-H,C#C[CH]NC(=O)c1cccc(-c2ccccc2)c1 + hydrogen atom ([H]),81.9
N-H,C#CC[N]C(=O)c1cccc(-c2ccccc2)c1 + hydrogen atom ([H]),107.0
C-H,C#CCNC(=O)c1[c]ccc(-c2ccccc2)c1 + hydrogen atom ([H]),111.3
C-H,C#CCNC(=O)c1c[c]cc(-c2ccccc2)c1 + hydrogen atom ([H]),112.8
C-H,C#CCNC(=O)c1cc[c]c(-c2ccccc2)c1 + hydrogen atom ([H]),112.7
C-H,C#CCNC(=O)c1cccc(-c2[c]cccc2)c1 + hydrogen atom ([H]),112.6
C-H,C#CCNC(=O)c1cccc(-c2c[c]ccc2)c1 + hydrogen atom ([H]),112.7
C-H,C#CCNC(=O)c1cccc(-c2cc[c]cc2)c1 + hydrogen atom ([H]),113.0
C-H,C#CCNC(=O)c1[c]c(-c2ccccc2)ccc1 + hydrogen atom ([H]),110.8

## CC(C)(C)C1(F)NC1F

bond,radicals formed,bond dissociation enthalpy (kcal/mol)
C-C,tert-butyl radical (C[C](C)C) + F[C]1NC1F,97.2
C-F,CC(C)(C)[C]1NC1F + fluorine atom ([F]),119.3
C-F,CC(C)(C)C1(F)[CH]N1 + fluorine atom ([F]),117.4
C-H,[CH2]C(C)(C)C1(F)NC1F + hydrogen atom ([H]),102.8
N-H,CC(C)(C)C1(F)[N]C1F + hydrogen atom ([H]),103.6
C-H,CC(C)(C)C1(F)N[C]1F + hydrogen atom ([H]),105.9